Computed conformers (isolated molecules, atoms numbered as in the SMILES, hydrogens last, ±0.004 eV)

C#CC/C(COC(C)=O)=N/C:

conformer: shape | relative energy (eV)
- 1: C2-C3-C4-C5 -56°; C3-C4-C5-O6 -127°; C4-C5-O6-C7 68°; C5-O6-C7-C8 -180° | 0.000
- 2: C2-C3-C4-C5 -57°; C3-C4-C5-O6 -20°; C4-C5-O6-C7 129°; C5-O6-C7-C8 -174° | 0.021
- 3: C2-C3-C4-C5 -55°; C3-C4-C5-O6 -50°; C4-C5-O6-C7 -78°; C5-O6-C7-C8 178° | 0.027
- 4: C2-C3-C4-C5 -58°; C3-C4-C5-O6 -24°; C4-C5-O6-C7 -74°; C5-O6-C7-C8 -180° | 0.032

C#CC/C(COC(C)=O)=N\C:

- 1: C2-C3-C4-C5 -93°; C3-C4-C5-O6 59°; C4-C5-O6-C7 -97°; C5-O6-C7-C8 179° | 0.000
- 2: C2-C3-C4-C5 -91°; C3-C4-C5-O6 -55°; C4-C5-O6-C7 175°; C5-O6-C7-C8 -180° | 0.024
- 3: C2-C3-C4-C5 38°; C3-C4-C5-O6 167°; C4-C5-O6-C7 -71°; C5-O6-C7-C8 173° | 0.027
- 4: C2-C3-C4-C5 -98°; C3-C4-C5-O6 -179°; C4-C5-O6-C7 -76°; C5-O6-C7-C8 170° | 0.041
- 5: C2-C3-C4-C5 -79°; C3-C4-C5-O6 -32°; C4-C5-O6-C7 -68°; C5-O6-C7-C8 -178° | 0.055